**Bond dissociation enthalpy by substituent (calculated, isolated molecules, 298.15 K, ±0.5 kcal/mol)**

substituent,molecule,product,bond dissociation enthalpy (kcal/mol)
dimethylamino,CCCC(=O)NCN(C)C,[CH2]CC + CN(C)CN[C]=O,87.3
methyl,CCCC(=O)NCC,[CH2]CC + CCN[C]=O,87.8
ethyl,CCCNC(=O)CCC,CCCN[C]=O + [CH2]CC,87.9
methoxy,CCCC(=O)NCOC,[CH2]CC + COCN[C]=O,87.9
isopropyl,CCCC(=O)NCC(C)C,[CH2]CC + CC(C)CN[C]=O,87.9
cyclopropyl,CCCC(=O)NCC1CC1,[CH2]CC + O=[C]NCC1CC1,88.0
4-aminophenyl,CCCC(=O)NCc1ccc(N)cc1,[CH2]CC + Nc1ccc(CN[C]=O)cc1,88.2
methylthio,CCCC(=O)NCSC,[CH2]CC + CSCN[C]=O,88.3
phenyl,CCCC(=O)NCc1ccccc1,[CH2]CC + O=[C]NCc1ccccc1,88.5
benzyl,CCCC(=O)NCCc1ccccc1,[CH2]CC + O=[C]NCCc1ccccc1,88.6
fluoro,CCCC(=O)NCF,[CH2]CC + O=[C]NCF,88.7
acetyl,CCCC(=O)NCC(C)=O,[CH2]CC + CC(=O)CN[C]=O,88.8
acetoxy,CCCC(=O)NCOC(C)=O,[CH2]CC + CC(=O)OCN[C]=O,88.8
formyl,CCCC(=O)NCC=O,[CH2]CC + O=[C]NCC=O,89.0
carboxy,CCCC(=O)NCC(=O)O,[CH2]CC + O=[C]NCC(=O)O,89.0
hydroxymethyl,CCCC(=O)NCCO,[CH2]CC + O=[C]NCCO,89.2
mercapto,CCCC(=O)NCS,[CH2]CC + O=[C]NCS,89.3
trifluoromethyl,CCCC(=O)NCC(F)(F)F,[CH2]CC + O=[C]NCC(F)(F)F,89.6
carbamoyl,CCCC(=O)NCC(N)=O,[CH2]CC + NC(=O)CN[C]=O,89.6
methylsulfonyl,CCCC(=O)NCS(C)(=O)=O,[CH2]CC + CS(=O)(=O)CN[C]=O,90.3

substituent,molecule,product,bond dissociation enthalpy (kcal/mol)
dimethylamino,CN(C)c1ccnc(C#N)n1,CN(C)c1[c]cnc(C#N)n1 + [H],112.9
ethyl,CCc1ccnc(C#N)n1,CCc1[c]cnc(C#N)n1 + [H],114.7
isopropyl,CC(C)c1ccnc(C#N)n1,CC(C)c1[c]cnc(C#N)n1 + [H],114.7
benzyl,N#Cc1nccc(Cc2ccccc2)n1,N#Cc1nc[c]c(Cc2ccccc2)n1 + [H],114.8
vinyl,C=Cc1ccnc(C#N)n1,C=Cc1[c]cnc(C#N)n1 + [H],114.9
hydroxymethyl,N#Cc1nccc(CO)n1,N#Cc1nc[c]c(CO)n1 + [H],115.2
methylthio,CSc1ccnc(C#N)n1,CSc1[c]cnc(C#N)n1 + [H],115.3
aminomethyl,N#Cc1nccc(CN)n1,N#Cc1nc[c]c(CN)n1 + [H],115.3
mercapto,N#Cc1nccc(S)n1,N#Cc1nc[c]c(S)n1 + [H],115.4
bromo,N#Cc1nccc(Br)n1,N#Cc1nc[c]c(Br)n1 + [H],116.2
chloro,N#Cc1nccc(Cl)n1,N#Cc1nc[c]c(Cl)n1 + [H],116.5
methoxy,COc1ccnc(C#N)n1,COc1[c]cnc(C#N)n1 + [H],116.5
cyano,N#Cc1ccnc(C#N)n1,N#Cc1[c]cnc(C#N)n1 + [H],116.7
methoxycarbonyl,COC(=O)c1ccnc(C#N)n1,COC(=O)c1[c]cnc(C#N)n1 + [H],117.0
acetyl,CC(=O)c1ccnc(C#N)n1,CC(=O)c1[c]cnc(C#N)n1 + [H],117.0
formyl,N#Cc1nccc(C=O)n1,N#Cc1nc[c]c(C=O)n1 + [H],117.1
fluoro,N#Cc1nccc(F)n1,N#Cc1nc[c]c(F)n1 + [H],117.1
carbamoyl,N#Cc1nccc(C(N)=O)n1,N#Cc1nc[c]c(C(N)=O)n1 + [H],117.6
methylsulfonyl,CS(=O)(=O)c1ccnc(C#N)n1,CS(=O)(=O)c1[c]cnc(C#N)n1 + [H],117.7
carboxy,N#Cc1nccc(C(=O)O)n1,N#Cc1nc[c]c(C(=O)O)n1 + [H],117.8

substituent,molecule,product,bond dissociation enthalpy (kcal/mol)
trimethylsilyl,C[Si](C)(C)C1C=C(OC(F)(F)F)C1,C[Si](C)(C)C1[CH]C(OC(F)(F)F)=C1 + [H],91.7
mercapto,FC(F)(F)OC1=CC(S)C1,FC(F)(F)OC1=CC(S)[CH]1 + [H],91.9
isopropenyl,C=C(C)C1C=C(OC(F)(F)F)C1,C=C(C)C1[CH]C(OC(F)(F)F)=C1 + [H],92.3
H,FC(F)(F)OC1=CCC1,FC(F)(F)OC1=CC[CH]1 + [H],92.4
2-hydroxyethyl,OCCC1C=C(OC(F)(F)F)C1,OCCC1[CH]C(OC(F)(F)F)=C1 + [H],92.4
fluoromethyl,FCC1C=C(OC(F)(F)F)C1,FCC1[CH]C(OC(F)(F)F)=C1 + [H],92.7